## Isomers, calculated (gas phase, 298.15 K)

### C14H16N4OS (±1.3 kJ/mol)

| isomer | relative enthalpy (kJ/mol) |
| --- | --- |
| CC(C)(C)[C@@H]1C[C@@H](O)c2n[nH]c(C#Cc3ncsn3)c21 | 0 |
| CC(C)(C)[C@@H]1C[C@H](O)c2n[nH]c(C#Cc3ncsn3)c21 | 0 |

### C4H8O3 (±1.4 kJ/mol)

| isomer | relative enthalpy (kJ/mol) |
| --- | --- |
| OC(O)C[C@@H]1CO1 | 132 |
| C=CCC(O)(O)O | 34 |
| CO[C@@](C)(O)C=O | 80 |
| CC(O)(O)[C@@H]1CO1 | 115 |
| CC(O)(O)CC=O | 19 |
| CC(=O)C(C)(O)O | 0 |

### C10H6N2O4 (±3 kJ/mol)

| isomer | relative enthalpy (kJ/mol) |
| --- | --- |
| O=[N+]([O-])c1ccc2cccc([N+](=O)[O-])c2c1 | 323 |
| O=C(O)c1ccc2ccc([N+](=O)[O-])cc2n1 | 0 |
| O=[N+]([O-])c1ccc2ccc([N+](=O)[O-])cc2c1 | 306 |
| O=C(O)c1ccc2ccc([N+](=O)[O-])nc2c1 | 7 |

### C9H14ClN3O3 (±3 kJ/mol)

| isomer | relative enthalpy (kJ/mol) |
| --- | --- |
| CCO[C@@H]1N[C@@H]([C@H](O)c2ncc(Cl)[nH]2)[C@H]1O | 17 |
| NCOCc1ncc(OCO)c(Cl)c1CN | 0 |

### C8H18O3 (±2 kJ/mol)

| isomer | relative enthalpy (kJ/mol) |
| --- | --- |
| COCC(OC)(OC)C(C)C | 119 |
| CC(C)[C@@H](O)[C@@H](O)CCCO | 0 |

### C10H15NS (±0.9 kJ/mol)

| isomer | relative enthalpy (kJ/mol) |
| --- | --- |
| C#C[C@@H]1SCC[C@H]1C(=C)CNC | 0 |
| C#C[C@@H]1SCC[C@@H]1C(=C)CNC | 1 |

### C15H22N2O2S (±1.3 kJ/mol)

| isomer | relative enthalpy (kJ/mol) |
| --- | --- |
| CN(c1ccccc1)[C@@]1(S(C)(=O)=O)CCN[C@H]2C[C@@H]2C1 | 57 |
| CN(c1ccccc1)[C@@]1(S(C)(=O)=O)CCN[C@@H]2C[C@H]2C1 | 60 |
| CN(c1ccccc1)[C@@]1(S(C)(=O)=O)CCN[C@@H]2C[C@@H]2C1 | 7 |
| CN(c1ccccc1)[C@@]1(S(C)(=O)=O)CCN[C@H]2C[C@H]2C1 | 0 |

### C11H16O3S (±1 kJ/mol)

| isomer | relative enthalpy (kJ/mol) |
| --- | --- |
| CO[C@@](O)(Cc1ccc(C)cc1)[S@](C)=O | 6 |
| CO[C@@](O)(Cc1ccc(C)cc1)[S@@](C)=O | 0 |